Proton affinities, computed (gas phase, 298.15 K, ±2 kJ/mol)

**N#CCCCCC(F)(F)F**

ion formed	atom	proton affinity (kJ/mol)
[NH+]#CCCCCC(F)(F)F	N	792.9

**N#CCCCCC1CC1**

ion formed	atom	proton affinity (kJ/mol)
[NH+]#CCCCCC1CC1	N	805.0

**N#CCCCCCCO**

ion formed	atom	proton affinity (kJ/mol)
N#CCCCCCC[OH2+]	O	875.6
[NH+]#CCCCCCCO	N	821.4

**N#CCCCCCN**

ion formed	atom	proton affinity (kJ/mol)
N#CCCCCC[NH3+]	N	958.8
[NH+]#CCCCCCN	N	824.2

**N#CCCCCS**

ion formed	atom	proton affinity (kJ/mol)
N#CCCCC[SH2+]	S	814.1
[NH+]#CCCCCS	N	800.6

**N#CCCCC[N+](=O)[O-]**

ion formed	atom	proton affinity (kJ/mol)
[NH+]#CCCCC[N+](=O)[O-]	N	799.5

**N#CCCCF**

ion formed	atom	proton affinity (kJ/mol)
[NH+]#CCCCF	N	799.9

**N#CCCCP(=O)(O)O**

ion formed	atom	proton affinity (kJ/mol)
N#CCCCP(O)(O)=[OH+]	O	886.1
[NH+]#CCCCP(=O)(O)O	N	831.5
N#CCCCP(=O)(O)[OH2+]	O	771.1